# Molecules in contact, computed (isolated molecules, best geometry found, against the relaxed molecules far apart, ±0.1 kcal/mol)

{"pair": "CO[C@@H](O)CCl with hydrogen fluoride (F)", "energy_gained_on_contact_kcal_per_mol": 8.5, "closest_contact": "O···H 1.65 Å"}

15
CO[C@@H](O)CCl and F, energy gained on contact 8.5 kcal/mol
C 1.6489 -0.9137 0.5913
O 0.3567 -0.3149 0.7019
C 0.0975 0.6154 -0.3432
O 0.0000 -0.0112 -1.5756
C -1.1641 1.3394 0.0854
Cl -1.5309 2.6634 -1.0353
H 1.7457 -1.4466 -0.3522
H 1.7457 -1.6031 1.4229
H 2.4177 -0.1442 0.6601
H 0.9364 1.3081 -0.4227
H -0.7759 -0.5839 -1.5677
H -1.0282 1.7639 1.0745
H -2.0091 0.6553 0.0920
F -1.5848 -1.9037 0.1553
H -0.8556 -1.4240 0.5134